Binding of pairs of molecules, calculated (gas phase, best geometry found, against the relaxed molecules far apart, from a machine-learned potential, ±0.1 kcal/mol)

pair: energy gained on contact (kcal/mol); closest contact
C[C@@](N)(O)F with C: 0.8; H···H 2.25 Å
CO[C@@H]1CCN1 with CS: 4.1; O···H 2.32 Å
N with NO: 5.0; H···H 2.19 Å